Computed electron affinities of radicals (gas phase, 298.15 K, ±0.6 kcal/mol):

radical: anion, electron affinity (kcal/mol)
[NH]CC1CC(O)OC1=O: [NH-]CC1CC(O)OC1=O, 29.9
CO[CH]C(=O)Nc1cccc(OC)c1: CO[CH-]C(=O)Nc1cccc(OC)c1, 35.5
[CH2]C(=O)OC(CC=C)c1ccc(N)cc1: C=CCC(OC([CH2-])=O)c1ccc(N)cc1, 44.1
C=CCC(OC(C)=O)c1ccc([NH])cc1: C=CCC(OC(C)=O)c1ccc([NH-])cc1, 44.3
NC[C]1CC(O)OC1=O: NC[C-]1CC(O)OC1=O, 46.0
CC(C)(C)[C](NC(F)(F)F)C(=O)O: CC(C)(C)[C-](NC(F)(F)F)C(=O)O, 48.2
COCC(=O)[N]c1cccc(OC)c1: COCC(=O)[N-]c1cccc(OC)c1, 68.1
[O]Cn1ccc(=O)cc1: O=c1ccn(C[O-])cc1, 75.9
N#C[CH]C=CC(=O)CC(=O)O: N#C[CH-]C=CC(=O)CC(=O)O, 79.7
CC(C)(C)C([N]C(F)(F)F)C(=O)O: CC(C)(C)C([N-]C(F)(F)F)C(=O)O, 84.0
N#CCC=CC(=O)[CH]C(=O)O: N#CCC=CC(=O)[CH-]C(=O)O, 85.0
N#CCC=CC(=O)CC([O])=O: N#CCC=CC(=O)CC(=O)[O-], 94.4
CC(C)(C)C(NC(F)(F)F)C([O])=O: CC(C)(C)C(NC(F)(F)F)C(=O)[O-], 95.8
[O]C(=O)OB(O)n1cnc2ccccc21: O=C([O-])OB(O)n1cnc2ccccc21, 113.1
[O]B(OC(=O)O)n1cnc2ccccc21: O=C(O)OB([O-])n1cnc2ccccc21, 117.2